# Calculated geometry and vibrations (isolated molecules, Å, at the energy minimum)

## CC(=O)NC(=O)CCC(=O)C(N)=O, C7H10N2O4

23
CC(=O)NC(=O)CCC(=O)C(N)=O C7H10N2O4
C -0.5580 -0.3368 0.9018
C -1.7527 1.9074 2.5122
H -1.2528 2.4448 1.7100
O 1.7437 0.2508 -0.9464
H 0.2725 -0.7663 2.7297
C 0.1825 -1.5574 -1.1474
C 1.0478 -0.4412 -1.6557
C 0.1357 -1.5750 0.3653
H -0.4228 -2.4453 0.7150
C 1.0319 -0.2193 -3.1738
H 2.2604 1.3700 -2.8633
O 0.4020 -0.9563 -3.9069
H -2.6275 1.4372 2.0700
N 1.7737 0.8339 -3.5585
H 1.8294 1.0700 -4.5311
N -0.3440 -0.1290 2.2504
H 0.5769 -2.4932 -1.5473
C -0.8392 0.8744 3.0939
O -1.2519 0.3736 0.2100
H -2.0370 2.5817 3.3126
H 1.1394 -1.6381 0.7856
H -0.8093 -1.4396 -1.5812
O -0.5005 0.8537 4.2551

Frequencies (harmonic, cm-1): 15, 32, 43, 66, 102, 115, 160, 193, 196, 255, 305, 314, 349, 385, 399, 431, 523, 539, 558, 588, 610, 630, 671, 682, 748, 763, 842, 928, 967, 998, 1047, 1054, 1068, 1091, 1118, 1165, 1214, 1257, 1305, 1366, 1394, 1418, 1430, 1441, 1460, 1462, 1481, 1510, 1605, 1764, 1775, 1784, 1793, 3054, 3069, 3070, 3103, 3121, 3147, 3179, 3601, 3604, 3744
Zero-point energy: 111.7 kcal/mol
Entropy at 298.15 K (vibrations below 60 cm^-1 counted as 60): 494.5 J/(mol K)
Rotational constants (GHz): 1.947, 0.340, 0.328

## CC(=O)NC(=O)CCC(=O)CC(=O)O, C8H11NO5

25
CC(=O)NC(=O)CCC(=O)CC(=O)O C8H11NO5
C -0.6790 -0.9271 1.4280
H -2.7775 -0.9301 1.8624
O -3.4935 -3.3053 1.2578
H -1.3817 1.0901 1.4381
H -0.5121 0.5872 2.8829
C 0.7686 1.0983 1.2260
O -1.3260 -3.7179 1.0295
H 0.2414 1.6080 -3.1936
H 1.6404 1.2461 -4.2463
N 1.8375 1.5836 -0.8972
C 2.1604 1.6821 -2.2622
C -2.0830 -1.4035 1.1701
H -0.5071 -3.1847 1.0526
H 1.0271 0.0577 -3.0576
H 1.6256 0.5167 1.5674
H -2.3410 -1.0191 0.1783
O -0.2139 0.5687 -0.8894
H 0.9173 2.1289 1.5504
C 1.2058 1.1105 -3.2622
C 0.7259 1.0469 -0.2895
O 0.2927 -1.6573 1.3508
C -2.3685 -2.8994 1.1679
O 3.2018 2.2212 -2.5522
H 2.5567 1.9684 -0.3039
C -0.5180 0.5300 1.7918

Frequencies (harmonic, cm-1): 21, 26, 45, 75, 80, 109, 113, 158, 190, 198, 272, 304, 335, 376, 400, 423, 449, 534, 557, 571, 584, 645, 684, 686, 723, 826, 834, 847, 886, 889, 948, 989, 1012, 1046, 1049, 1068, 1119, 1169, 1200, 1230, 1264, 1280, 1296, 1352, 1384, 1416, 1418, 1427, 1457, 1460, 1461, 1465, 1481, 1516, 1752, 1769, 1792, 1840, 3047, 3053, 3062, 3070, 3107, 3113, 3120, 3147, 3182, 3502, 3597
Zero-point energy: 122.2 kcal/mol
Entropy at 298.15 K (vibrations below 60 cm^-1 counted as 60): 510.5 J/(mol K)
Rotational constants (GHz): 1.514, 0.282, 0.263

## CC(=O)NC(=O)CCC(=O)OC(F)(F)F, C7H8F3NO4

23
CC(=O)NC(=O)CCC(=O)OC(F)(F)F C7H8F3NO4
O -0.9788 -3.0716 -3.0153
C -0.6601 -0.2221 -0.9126
H -1.1305 -2.9693 0.0855
C 1.1125 1.3574 0.9351
H -0.6323 1.6041 -2.0036
N -0.6147 -1.1462 -1.9345
H -0.8109 2.1015 0.4760
F 1.6787 0.3378 3.4896
F 1.5671 2.3569 4.2088
C -1.8005 -3.0016 -0.7702
H -2.6628 -2.3919 -0.5106
H -0.1483 -0.8802 -2.7880
C -1.1223 -2.4542 -1.9860
C 0.1413 1.9680 -0.0319
F 3.1240 1.7930 2.8428
C -0.0060 1.1015 -1.2648
H -2.1003 -4.0199 -0.9913
H 0.5171 2.9582 -0.2924
H 0.9635 0.9151 -1.7264
O -1.1853 -0.4181 0.1602
O 1.0103 1.9985 2.1555
O 1.8847 0.4784 0.7123
C 1.8536 1.6046 3.1618

Frequencies (harmonic, cm-1): 14, 23, 38, 67, 92, 110, 119, 148, 169, 198, 260, 270, 317, 382, 390, 430, 437, 532, 547, 558, 561, 588, 636, 668, 684, 706, 731, 840, 874, 922, 934, 983, 1009, 1050, 1068, 1084, 1154, 1182, 1219, 1244, 1267, 1272, 1295, 1302, 1387, 1418, 1420, 1456, 1460, 1464, 1481, 1514, 1777, 1794, 1858, 3059, 3070, 3074, 3108, 3136, 3146, 3181, 3599
Zero-point energy: 101.2 kcal/mol
Entropy at 298.15 K (vibrations below 60 cm^-1 counted as 60): 517.8 J/(mol K)
Rotational constants (GHz): 1.432, 0.240, 0.227